**Geometry (calculated, isolated molecules, Å, at the energy minimum)**

CC(C)c1ncccc1CCc1cnns1, C12H15N3S:

Rotational constants (GHz): 0.815, 0.348, 0.313

31
C12H15N3S
C 1.2981 1.6289 -1.7656
C 0.6499 1.8891 -0.4067
H -2.0443 -1.4451 1.5235
C -1.9156 -0.6676 0.7809
H 1.3622 1.6226 0.3747
H -0.0188 -0.9255 2.4859
C 0.3955 -0.3217 1.6775
C 0.3053 3.3686 -0.2501
H 0.5990 1.8847 -2.5603
H -0.4218 3.6610 -1.0053
S 0.4388 -2.5217 -1.2067
C -0.7174 0.0420 0.7316
H 2.0181 -0.5009 0.2537
C -0.5917 1.0387 -0.2486
C -2.7004 0.6103 -1.0606
N 0.0910 -4.1632 -1.0461
N -1.5686 1.3090 -1.1240
C 1.0369 -2.3853 0.3718
H 2.1968 2.2346 -1.8813
H 1.5744 0.5802 -1.8870
C 1.5271 -1.1206 1.0034
C 0.9268 -3.6292 0.9396
H -3.4567 0.8618 -1.7932
H -3.8631 -0.9259 -0.1059
H 1.1998 3.9798 -0.3688
H 2.2777 -1.3748 1.7524
N 0.3983 -4.5884 0.1294
H 0.8274 0.5689 2.1349
H -0.1222 3.5726 0.7317
H 1.2256 -3.8967 1.9407
C -2.9279 -0.3862 -0.1217

C[C@@H]1C=C1c1ccc(C(F)(F)F)cc1, C11H9F3:

Rotational constants (GHz): 2.065, 0.292, 0.273

23
C11H9F3
H 1.4572 -0.9928 -0.5127
C -0.3381 0.1620 -0.3363
H 2.4739 2.2354 -3.4747
H 1.0771 -2.2485 1.5947
C -1.6900 -0.2842 1.6154
H 2.1032 2.4989 -1.7681
C 0.3691 -1.5010 1.2687
H 2.9516 1.0359 -2.2779
H 0.8313 0.2797 -3.4936
C -1.4753 0.4143 0.4390
C 0.5806 -0.7993 0.0898
C 2.1673 1.7435 -2.5510
C -0.9747 -1.9654 3.3240
H -1.1510 2.5144 -2.7944
F -2.2723 -2.1100 3.6138
C 0.8361 1.0482 -2.7223
C -0.7666 -1.2429 2.0270
F -0.4199 -1.3054 4.3521
C -0.1089 0.8767 -1.5687
H -2.5717 -0.0950 2.2098
C -0.4606 1.7658 -2.4527
F -0.4297 -3.1864 3.3100
H -2.1885 1.1561 0.1082

COC(=O)c1ccc2ccc(N(C)C)nc2c1, C13H14N2O2:

Rotational constants (GHz): 1.047, 0.235, 0.193

31
C13H14N2O2
C 2.5202 1.6587 2.3615
H 0.4592 -1.4411 -3.0387
H -0.6055 -1.9279 -4.3719
C -2.8682 -1.8785 -3.1303
C 1.0442 0.5529 0.6705
H -2.7279 -2.2970 -4.1227
C -1.2209 -0.0956 1.2748
O 2.7310 2.1034 3.4638
C -1.4697 -1.0703 -1.3030
N -0.3277 -0.5064 -0.9600
H -1.8037 0.3612 3.2997
C -2.4438 -0.6849 0.8668
H -3.3995 -2.6185 -2.5356
H -3.4943 -0.9844 -3.2189
C 4.6889 2.2473 1.7548
C -2.5801 -1.1654 -0.3993
H 5.1231 1.7012 2.5882
H 0.3895 1.3739 3.8932
C -0.5045 -1.2767 -3.5074
H -3.5101 -1.6127 -0.7111
H 4.5533 3.2860 2.0440
H 1.8278 0.6009 -0.0700
N -1.5643 -1.5938 -2.5680
C 1.2331 1.0441 1.9426
H -3.2659 -0.7478 1.5682
C -1.0041 0.4192 2.5724
C 0.2010 0.9788 2.9063
C -0.1905 -0.0327 0.3094
H -0.5449 -0.2334 -3.8355
H 5.3184 2.1718 0.8758
O 3.4361 1.6677 1.3803

O=C[C@@H](/C=C/C(F)F)c1ccc(Cl)cc1, C11H9ClF2O:

Rotational constants (GHz): 0.671, 0.270, 0.219

24
C11H9ClF2O
C -0.7192 -1.4736 0.9321
H 0.1343 -0.5323 -1.9419
H 0.6413 3.8915 0.2065
F 1.7078 -2.3288 3.1113
C -2.3891 -0.7889 -0.7908
C 0.5741 -1.5149 1.2389
C 1.0910 1.3781 -2.0268
C 1.1691 -2.6953 1.9148
C -0.4907 0.7248 -0.3133
F 2.1935 -3.1960 1.1714
C 0.5200 2.9243 -0.2578
C -0.3386 1.9731 0.2832
H -2.9072 0.0244 -1.3284
H -1.3518 -2.3230 1.1635
Cl 2.2923 3.7935 -2.0961
H -0.8897 2.2072 1.1845
C -1.4125 -0.3150 0.2744
H -2.0413 0.1824 1.0247
H 1.6511 1.1579 -2.9232
O -2.6029 -1.9449 -1.0540
C 0.2329 0.4383 -1.4723
H 1.2533 -0.7017 1.0158
H 0.4560 -3.4982 2.0950
C 1.2261 2.6168 -1.4116

O[C@@H]1CCCCC[C@@H]1SC[C@H]1C[C@@H](OC(F)(F)F)C1, C13H21F3O2S:

Rotational constants (GHz): 0.751, 0.128, 0.118

40
C13H21F3O2S
C -0.7136 3.5059 -1.4435
C 1.4628 -1.9343 0.0289
C -2.1475 2.9857 -1.3205
H -0.6699 4.2619 0.5916
H -2.4046 2.4603 -2.2432
H -1.9536 0.2560 0.7939
H -0.2692 -1.4623 1.2710
C 0.0118 3.8014 -0.1305
H 0.2894 0.7163 1.4788
C -1.0194 -1.5995 -0.7384
H -2.8434 3.8225 -1.2449
H -0.7456 4.4104 -2.0524
S -0.8478 0.1190 -1.2814
O 2.4523 -4.2660 0.2951
H 1.2499 2.0637 -0.3065
F 4.2580 -2.9731 0.1346
H -2.6501 2.6341 0.7457
H 0.7945 4.5365 -0.3229
C 0.6661 2.5608 0.4728
H -2.0512 -1.7735 -0.4285
H -3.5925 0.8854 -1.2142
H -0.8347 -2.1924 -1.6363
O -3.7149 1.4051 -0.4131
C 0.1260 -3.5127 0.6372
C -2.4730 2.0469 -0.1579
H -0.1112 2.7871 -2.0043
H 1.8749 -3.0611 1.8714
F 4.0145 -4.1934 1.8805
H -0.4226 -3.9624 1.4600
H -0.7790 2.0195 1.9620
H 1.3736 2.8629 1.2475
H -0.0231 -4.0950 -0.2724
C 1.6130 -3.2351 0.8289
F 4.4087 -5.1189 -0.0244
C 3.7542 -4.1363 0.5676
H 2.0332 -1.0652 0.3438
C -1.4120 1.0046 0.2114
C -0.0480 -1.9984 0.3473
C -0.2932 1.5564 1.0959
H 1.6372 -2.1227 -1.0307

O[C@@H]1CCCCC[C@@H]1SC[C@H]1C[C@H](OC(F)(F)F)C1, C13H21F3O2S:

Rotational constants (GHz): 0.946, 0.104, 0.100

40
C13H21F3O2S
H -0.5623 -3.0634 2.5750
F -2.2892 -7.0974 -0.2233
H 0.2696 -1.5004 0.4626
H 1.7440 4.9185 0.8084
C 0.7686 2.1166 0.8077
H 3.2693 4.4355 0.1049
C 2.2100 4.1756 0.1621
H -0.2713 -0.4845 1.8071
H -2.6098 -1.2479 1.4604
S -1.0182 0.3555 -0.3291
C 2.1253 2.8112 0.8446
H 0.7465 1.4140 1.6493
H -3.1534 -3.0348 -0.1334
H -1.0861 2.6211 0.9313
H -1.7703 -2.4607 -1.0958
H 1.3538 0.5459 -0.5197
O -0.2450 3.0894 0.9835
H 0.3848 1.3177 -2.5732
C 0.4660 2.0555 -1.7736
C -1.7742 -1.8368 1.0873
C -1.4288 -3.1005 1.9181
C -2.0983 -2.7707 -0.1069
F -0.3476 -6.2294 -0.5643
C -1.6475 -5.9555 -0.3917
O -1.8726 -5.1798 0.6729
C 1.6251 3.0069 -2.0684
C 0.5476 1.2830 -0.4586
H 0.5432 4.5882 -1.1334
H 2.8584 2.1251 0.4133
F -2.0699 -5.3986 -1.5341
C 1.5860 4.2841 -1.2320
H 2.4121 2.9434 1.8888
H 1.5550 3.2771 -3.1234
H 2.0942 5.0847 -1.7717
H 2.5832 2.4919 -1.9504
H -0.2690 -3.9514 0.2561
H -2.2954 -3.4595 2.4696
C -0.5754 -0.9336 0.8613
H -0.4619 2.6338 -1.7871
C -1.2963 -3.8698 0.6058